Vibrations (computed, isolated molecules, harmonic)

**C#C[C@@H]1Cc2nc(C)sc2[C@@H]2C[C@@H](N(C)CN(C)C)CC[C@@H]12, C18H27N3S**

Vibrational wavenumbers, cm⁻¹: 25, 29, 42, 48, 65, 77, 93, 105, 117, 152, 162, 184, 217, 233, 238, 250, 251, 261, 284, 297, 301, 323, 340, 372, 386, 396, 398, 416, 431, 454, 472, 476, 517, 543, 551, 572, 586, 642, 644, 648, 668, 687, 702, 757, 791, 841, 855, 878, 912, 922, 959, 968, 989, 1014, 1022, 1028, 1044, 1055, 1058, 1067, 1079, 1085, 1104, 1119, 1124, 1128, 1146, 1153, 1169, 1179, 1187, 1207, 1215, 1224, 1232, 1243, 1258, 1269, 1281, 1307, 1315, 1319, 1330, 1341, 1353, 1360, 1365, 1370, 1385, 1392, 1399, 1409, 1411, 1416, 1430, 1435, 1458, 1469, 1476, 1482, 1486, 1488, 1489, 1490, 1496, 1499, 1503, 1509, 1518, 1522, 1527, 1541, 1602, 2168, 2926, 2930, 2937, 2960, 2987, 3003, 3010, 3012, 3018, 3032, 3035, 3040, 3049, 3059, 3064, 3067, 3078, 3082, 3086, 3095, 3097, 3114, 3116, 3117, 3139, 3152, 3461
Zero-point energy: 11.589 eV
Entropy at 298.15 K (vibrations below 60 cm^-1 counted as 60): 650.6 J/(mol K)
Rotational constants (GHz): 0.316, 0.223, 0.153

**C#C[C@@H]1Cc2nc(C)sc2[C@@H]2C[C@H](N(C)CN(C)C)CC[C@H]12, C18H27N3S**

Vibrational wavenumbers, cm⁻¹: 29, 42, 51, 54, 77, 80, 108, 116, 125, 148, 180, 185, 205, 219, 245, 252, 262, 269, 290, 308, 332, 352, 359, 371, 398, 403, 415, 423, 451, 468, 478, 510, 524, 528, 558, 607, 618, 642, 646, 650, 672, 681, 705, 749, 812, 845, 881, 888, 911, 920, 941, 986, 998, 1006, 1014, 1025, 1037, 1055, 1055, 1062, 1069, 1070, 1100, 1108, 1112, 1123, 1139, 1149, 1166, 1170, 1179, 1196, 1216, 1225, 1234, 1243, 1263, 1272, 1282, 1294, 1312, 1317, 1331, 1343, 1347, 1355, 1369, 1383, 1390, 1395, 1399, 1405, 1411, 1419, 1423, 1433, 1451, 1472, 1486, 1486, 1488, 1489, 1490, 1494, 1496, 1499, 1506, 1510, 1517, 1518, 1523, 1546, 1595, 2169, 2907, 2921, 2923, 2932, 2938, 2991, 3005, 3016, 3024, 3030, 3037, 3043, 3047, 3048, 3074, 3081, 3086, 3094, 3096, 3097, 3110, 3116, 3123, 3151, 3152, 3156, 3462
Zero-point energy: 11.609 eV
Entropy at 298.15 K (vibrations below 60 cm^-1 counted as 60): 640.2 J/(mol K)
Rotational constants (GHz): 0.310, 0.252, 0.197

**C#C[C@@H]1Cc2nc(C)sc2[C@H]2C[C@@H](N(C)CN(C)C)CC[C@@H]12, C18H27N3S**

Vibrational wavenumbers, cm⁻¹: 24, 37, 40, 47, 57, 64, 80, 122, 137, 153, 158, 197, 203, 223, 239, 247, 255, 260, 267, 293, 302, 320, 334, 370, 377, 399, 405, 421, 448, 466, 487, 492, 521, 550, 568, 584, 591, 634, 645, 648, 655, 666, 688, 785, 804, 826, 883, 891, 906, 930, 954, 980, 992, 1005, 1012, 1046, 1048, 1054, 1054, 1068, 1069, 1083, 1092, 1111, 1124, 1127, 1150, 1155, 1171, 1174, 1188, 1195, 1213, 1218, 1247, 1251, 1256, 1267, 1281, 1295, 1301, 1318, 1331, 1344, 1344, 1350, 1361, 1378, 1384, 1398, 1401, 1409, 1412, 1417, 1423, 1436, 1457, 1475, 1486, 1488, 1489, 1491, 1491, 1494, 1498, 1498, 1506, 1510, 1515, 1521, 1523, 1543, 1602, 2169, 2919, 2934, 2939, 2959, 2963, 3010, 3017, 3027, 3028, 3030, 3035, 3043, 3046, 3050, 3075, 3075, 3077, 3083, 3086, 3090, 3095, 3119, 3123, 3126, 3144, 3153, 3462
Zero-point energy: 11.596 eV
Entropy at 298.15 K (vibrations below 60 cm^-1 counted as 60): 653.5 J/(mol K)
Rotational constants (GHz): 0.366, 0.158, 0.121

**C#C[C@@H]1Cc2nc(C)sc2[C@H]2C[C@@H](N(C)CN(C)C)CC[C@H]12, C18H27N3S**

Vibrational wavenumbers, cm⁻¹: 21, 22, 34, 51, 53, 76, 98, 108, 121, 142, 170, 174, 195, 225, 243, 250, 255, 264, 272, 289, 295, 315, 348, 363, 382, 399, 404, 423, 434, 454, 472, 499, 509, 539, 564, 590, 604, 638, 643, 648, 659, 679, 737, 785, 796, 829, 872, 884, 895, 928, 952, 980, 999, 1008, 1014, 1046, 1049, 1052, 1055, 1068, 1076, 1083, 1092, 1115, 1125, 1127, 1148, 1155, 1171, 1176, 1196, 1205, 1222, 1225, 1246, 1252, 1263, 1266, 1280, 1292, 1304, 1316, 1318, 1325, 1346, 1358, 1364, 1373, 1394, 1396, 1402, 1409, 1413, 1418, 1423, 1436, 1457, 1475, 1484, 1485, 1486, 1491, 1493, 1493, 1498, 1499, 1505, 1510, 1514, 1521, 1523, 1538, 1597, 2168, 2918, 2934, 2940, 2956, 2960, 2990, 3003, 3017, 3021, 3025, 3032, 3044, 3045, 3050, 3066, 3071, 3075, 3077, 3086, 3088, 3098, 3121, 3123, 3128, 3145, 3150, 3463
Zero-point energy: 11.589 eV
Entropy at 298.15 K (vibrations below 60 cm^-1 counted as 60): 652.8 J/(mol K)
Rotational constants (GHz): 0.390, 0.156, 0.133